Bonds broken and formed, computed (isolated molecules, 298.15 K, bond dissociation enthalpies in kcal/mol, machine-learned potential, ±0.6 kcal/mol):

Cc1ccc(C2CC2Cc2ccccc2)cc1 + F → Cc1ccc(F)cc1 + c1ccc(CC2CC2)cc1
Broken: C-C in Cc1ccc(C2CC2Cc2ccccc2)cc1 113.2, F-H in F 136.3
Formed: C-F in Cc1ccc(F)cc1 126.6, C-H in c1ccc(CC2CC2)cc1 108.7
ΔH = 249.5 - 235.3 = 14.2 kcal/mol

ClCC1CC1 + OO → OC(Cl)C1CC1 + O
Broken: C-H in ClCC1CC1 95.4, O-O in OO 50.1
Formed: C-O in OC(Cl)C1CC1 93.8, H-O in O 118.6
ΔH = 145.5 - 212.4 = -66.9 kcal/mol

ClCC1CC1Oc1ccccc1 + O → Oc1ccccc1 + OC1CC1CCl
Broken: C-O in ClCC1CC1Oc1ccccc1 90.1, O-H in O 118.6
Formed: C-O in Oc1ccccc1 111.3, O-H in OC1CC1CCl 94.2
ΔH = 208.7 - 205.5 = 3.2 kcal/mol